**Tautomeric equilibria (calculated, gas phase, 298.15 K, ±2 kJ/mol)**

{"tautomer_a": "CC(=O)OCC(=O)C=CCS", "tautomer_b": "CC(=O)OC=C(O)C=CCS", "delta_h_a_to_b_kj_per_mol": 31, "delta_g_a_to_b_kj_per_mol": 29, "b_at_equilibrium": "<1"}
{"tautomer_a": "CC(=O)OCC(=O)C=CCS", "tautomer_b": "C=C(O)OCC(=O)C=CCS", "delta_h_a_to_b_kj_per_mol": 113, "delta_g_a_to_b_kj_per_mol": 117, "b_at_equilibrium": "<1"}
{"tautomer_a": "CC(=O)OCC(=O)C=CCS", "tautomer_b": "C=C(O)OC=C(O)C=CCS", "delta_h_a_to_b_kj_per_mol": 140, "delta_g_a_to_b_kj_per_mol": 141, "b_at_equilibrium": "<1"}
{"tautomer_a": "CC(C)c1cccc(C(=O)CCO)c1", "tautomer_b": "CC(C)c1cccc(C(O)=CCO)c1", "delta_h_a_to_b_kj_per_mol": 45, "delta_g_a_to_b_kj_per_mol": 46, "b_at_equilibrium": "<1"}
{"tautomer_a": "CC(C)COC(=O)NCC(N)=O", "tautomer_b": "CC(C)COC(O)=NCC(N)=O", "delta_h_a_to_b_kj_per_mol": 74, "delta_g_a_to_b_kj_per_mol": 76, "b_at_equilibrium": "<1"}
{"tautomer_a": "CC(C)COC(=O)NCC(N)=O", "tautomer_b": "CC(C)COC(O)=NC=C(N)O", "delta_h_a_to_b_kj_per_mol": 156, "delta_g_a_to_b_kj_per_mol": 156, "b_at_equilibrium": "<1"}
{"tautomer_a": "CC(C)COC(=O)NCC(N)=O", "tautomer_b": "CC(C)COC(O)=NCC(=N)O", "delta_h_a_to_b_kj_per_mol": 127, "delta_g_a_to_b_kj_per_mol": 127, "b_at_equilibrium": "<1"}
{"tautomer_a": "CC(C)COC(=O)NCC(N)=O", "tautomer_b": "CC(C)COC(=O)NCC(=N)O", "delta_h_a_to_b_kj_per_mol": 54, "delta_g_a_to_b_kj_per_mol": 52, "b_at_equilibrium": "<1"}
{"tautomer_a": "CCOC1CCC(C(C)C)NC1CC(=O)c1nnco1", "tautomer_b": "CCOC1CCC(C(C)C)NC1C=C(O)c1nnco1", "delta_h_a_to_b_kj_per_mol": 28, "delta_g_a_to_b_kj_per_mol": 30, "b_at_equilibrium": "<1"}
{"tautomer_a": "CC(=O)Oc1nc(N(C)C)cs1", "tautomer_b": "C=C(O)Oc1nc(N(C)C)cs1", "delta_h_a_to_b_kj_per_mol": 93, "delta_g_a_to_b_kj_per_mol": 96, "b_at_equilibrium": "<1"}
{"tautomer_a": "CC(=O)NC1CC(CO)CO1", "tautomer_b": "CC(O)=NC1CC(CO)CO1", "delta_h_a_to_b_kj_per_mol": 40, "delta_g_a_to_b_kj_per_mol": 42, "b_at_equilibrium": "<1"}
{"tautomer_a": "CC(=O)NC1CC(CO)CO1", "tautomer_b": "C=C(O)NC1CC(CO)CO1", "delta_h_a_to_b_kj_per_mol": 104, "delta_g_a_to_b_kj_per_mol": 102, "b_at_equilibrium": "<1"}
{"tautomer_a": "NC(=O)c1cccc(C=CCC(=O)O)c1", "tautomer_b": "N=C(O)c1cccc(C=CC=C(O)O)c1", "delta_h_a_to_b_kj_per_mol": 136, "delta_g_a_to_b_kj_per_mol": 131, "b_at_equilibrium": "<1"}
{"tautomer_a": "NC(=O)c1cccc(C=CCC(=O)O)c1", "tautomer_b": "N=C(O)c1cccc(C=CCC(=O)O)c1", "delta_h_a_to_b_kj_per_mol": 55, "delta_g_a_to_b_kj_per_mol": 51, "b_at_equilibrium": "<1"}
{"tautomer_a": "NC(=O)c1cccc(C=CCC(=O)O)c1", "tautomer_b": "NC(=O)c1cccc(C=CC=C(O)O)c1", "delta_h_a_to_b_kj_per_mol": 88, "delta_g_a_to_b_kj_per_mol": 82, "b_at_equilibrium": "<1"}
{"tautomer_a": "COC(=O)c1cccc(C=CCC(=O)O)c1", "tautomer_b": "COC(=O)c1cccc(C=CC=C(O)O)c1", "delta_h_a_to_b_kj_per_mol": 80, "delta_g_a_to_b_kj_per_mol": 80, "b_at_equilibrium": "<1"}
{"tautomer_a": "NC(Br)C(=O)NC[N+](=O)[O-]", "tautomer_b": "N=C(Br)C(O)NC=[N+]([O-])O", "delta_h_a_to_b_kj_per_mol": 124, "delta_g_a_to_b_kj_per_mol": 126, "b_at_equilibrium": "<1"}
{"tautomer_a": "NC(Br)C(=O)NC[N+](=O)[O-]", "tautomer_b": "NC(Br)=C(O)NC=[N+]([O-])O", "delta_h_a_to_b_kj_per_mol": 128, "delta_g_a_to_b_kj_per_mol": 126, "b_at_equilibrium": "<1"}
{"tautomer_a": "NC(Br)C(=O)NC[N+](=O)[O-]", "tautomer_b": "NC(Br)=C(O)NC[N+](=O)[O-]", "delta_h_a_to_b_kj_per_mol": 84, "delta_g_a_to_b_kj_per_mol": 85, "b_at_equilibrium": "<1"}
{"tautomer_a": "NC(Br)C(=O)NC[N+](=O)[O-]", "tautomer_b": "NC(Br)C(O)=NC[N+](=O)[O-]", "delta_h_a_to_b_kj_per_mol": 57, "delta_g_a_to_b_kj_per_mol": 60, "b_at_equilibrium": "<1"}
{"tautomer_a": "CC(=O)OCC#CCC(F)(F)F", "tautomer_b": "C=C(O)OCC#CCC(F)(F)F", "delta_h_a_to_b_kj_per_mol": 110, "delta_g_a_to_b_kj_per_mol": 112, "b_at_equilibrium": "<1"}
{"tautomer_a": "CC(=O)OC1CC(N)CCC1=O", "tautomer_b": "C=C(O)OC1CC(N)CCC1=O", "delta_h_a_to_b_kj_per_mol": 113, "delta_g_a_to_b_kj_per_mol": 116, "b_at_equilibrium": "<1"}
{"tautomer_a": "CC(=O)OC1CC(N)CCC1=O", "tautomer_b": "C=C(O)OC1CC(N)CC=C1O", "delta_h_a_to_b_kj_per_mol": 152, "delta_g_a_to_b_kj_per_mol": 153, "b_at_equilibrium": "<1"}
{"tautomer_a": "CC(=O)OC1CC(N)CCC1=O", "tautomer_b": "CC(=O)OC1=C(O)CCC(N)C1", "delta_h_a_to_b_kj_per_mol": 40, "delta_g_a_to_b_kj_per_mol": 39, "b_at_equilibrium": "<1"}
{"tautomer_a": "CC(=O)OC1CC(N)CCC1=O", "tautomer_b": "CC(=O)OC1CC(N)CC=C1O", "delta_h_a_to_b_kj_per_mol": 30, "delta_g_a_to_b_kj_per_mol": 31, "b_at_equilibrium": "<1"}